## Enthalpies of homolysis (calculated, gas phase, 298.15 K, machine-learned potential, ±2 kJ/mol)

### CC(=O)c1ncccc1-c1ccccc1

bond,radicals formed,enthalpy of homolysis (kJ/mol)
C-C,CC(=O)c1[c]cccn1 + [c]1ccccc1,482.6
C-H,CC(=O)c1nc[c]cc1-c1ccccc1 + [H],473.8
C-H,CC(=O)c1ncccc1-c1cc[c]cc1 + [H],472.8
C-H,CC(=O)c1ncccc1-c1[c]cccc1 + [H],472.2
C-H,CC(=O)c1ncccc1-c1c[c]ccc1 + [H],471.6
C-H,CC(=O)c1ncc[c]c1-c1ccccc1 + [H],470.9
C-H,CC(=O)c1n[c]ccc1-c1ccccc1 + [H],450.8
C-H,[CH2]C(=O)c1ncccc1-c1ccccc1 + [H],399.5
C-C,C[C]=O + [c]1ncccc1-c1ccccc1,370.2
C-C,[CH3] + O=[C]c1ncccc1-c1ccccc1,356.3

### CC(=O)c1ncccc1Br

bond,radicals formed,enthalpy of homolysis (kJ/mol)
C-H,CC(=O)c1nc[c]cc1Br + [H],474.5
C-H,CC(=O)c1ncc[c]c1Br + [H],474.4
C-H,CC(=O)c1n[c]ccc1Br + [H],452.2
C-H,[CH2]C(=O)c1ncccc1Br + [H],399.8
C-C,C[C]=O + Brc1[c]nccc1,375.5
C-C,[CH3] + O=[C]c1ncccc1Br,358.5
C-Br,CC(=O)c1[c]cccn1 + [Br],327.0

### CC(=O)c1ncccc1C

bond,radicals formed,enthalpy of homolysis (kJ/mol)
C-H,CC(=O)c1nc[c]cc1C + [H],473.4
C-H,CC(=O)c1ncc[c]c1C + [H],469.0
C-H,CC(=O)c1n[c]ccc1C + [H],450.1
C-C,CC(=O)c1[c]cccn1 + [CH3],436.0
C-H,[CH2]C(=O)c1ncccc1C + [H],401.1
C-C,C[C]=O + Cc1[c]nccc1,384.7
C-H,[CH2]c1cccnc1C(C)=O + [H],378.2
C-C,[CH3] + Cc1cccnc1[C]=O,365.0